Computed forces (±9 kJ/mol/nm), one bond to hydrogen stretched or pressed. Atoms in the order of the SMILES, hydrogens last

| molecule | bond | relaxed length (nm) | length (nm) | force on H, away from its neighbour (kJ/mol/nm) | energy above the relaxed shape (kJ/mol) |
| --- | --- | --- | --- | --- | --- |
| C#CCCOCC#CC | C9–H17 | 0.1089 | 0.1001 | 3620 | 14.5 |